## Enthalpies of isomers of C9H13PS, calculated (gas phase, 298.15 K, machine-learned potential, ±0.5 kcal/mol)

| isomer | ΔH relative to the lowest isomer listed (kcal/mol) |
| --- | --- |
| CP(C)Cc1cccc(S)c1 | 0.0 |
| CP(C)[C@@H](S)c1ccccc1 | 1.4 |
| CP(C)/C=C/Cc1cccs1 | 19.9 |
| C#C/C=C\S[C@@H](C=C)P(C)C | 70.0 |
| C#C[C@@H](C=C)S/C=C/P(C)C | 74.3 |